Reaction enthalpies from bond strengths, calculated (isolated molecules, 298.15 K, bond dissociation enthalpies in kJ/mol, from a machine-learned potential, ±2 kJ/mol)

O=CC(=O)OC(F)(F)F + [H][H] → C=O + O=COC(F)(F)F; broken C-C in O=CC(=O)OC(F)(F)F 321.0, H-H in [H][H] 435.4; formed C-H in C=O 368.5, C-H in O=COC(F)(F)F 412.0; ΔH 756.4 - 780.5 = -24.1 kJ/mol

O=C(Cc1ccc(Cl)cc1)Oc1ccccc1 + OO → O=C(O)Cc1ccc(Cl)cc1 + OOc1ccccc1; broken C-O in O=C(Cc1ccc(Cl)cc1)Oc1ccccc1 320.2, O-O in OO 209.5; formed C-O in O=C(O)Cc1ccc(Cl)cc1 455.8, O-O in OOc1ccccc1 94.9; ΔH 529.7 - 550.7 = -21.0 kJ/mol

C=CCCCCCSC + C → C=CCCCCCC + CS; broken C-S in C=CCCCCCSC 304.1, C-H in C 438.0; formed C-C in C=CCCCCCC 374.1, S-H in CS 360.3; ΔH 742.1 - 734.4 = 7.7 kJ/mol